## Reaction enthalpies from bond strengths (computed, isolated molecules, 298.15 K, bond dissociation enthalpies in kJ/mol, ±1.9 kJ/mol)

CCOCC(C)=O + F -> CF + CCOCC=O
Broken: C-C in CCOCC(C)=O 354.2, F-H in F 570.3
Formed: C-F in CF 461.5, C-H in CCOCC=O 371.7
ΔH = 924.5 - 833.2 = 91.3 kJ/mol